Vibrations (calculated, gas phase, harmonic):

**C[C@H](c1cnn[nH]1)c1ncncc1/C=C\c1cnnc2c1CC2, C16H15N7**

Harmonic vibrations (cm^-1): 22, 29, 46, 61, 73, 88, 101, 136, 155, 162, 192, 216, 219, 236, 239, 273, 319, 330, 396, 419, 447, 456, 489, 507, 554, 565, 602, 634, 638, 652, 678, 711, 713, 738, 742, 751, 762, 787, 806, 842, 847, 867, 888, 912, 935, 957, 987, 993, 998, 1000, 1013, 1042, 1051, 1063, 1077, 1088, 1090, 1097, 1128, 1143, 1170, 1179, 1195, 1199, 1206, 1227, 1232, 1236, 1253, 1259, 1281, 1284, 1323, 1344, 1354, 1380, 1388, 1412, 1422, 1437, 1454, 1459, 1465, 1475, 1481, 1499, 1509, 1596, 1602, 1610, 1615, 1642, 1683, 3048, 3071, 3086, 3086, 3127, 3129, 3143, 3148, 3150, 3164, 3169, 3172, 3193, 3272, 3627
Zero-point energy: 780 kJ/mol
Entropy at 298.15 K (vibrations below 60 cm^-1 counted as 60): 589.4 J/(mol K)
Rotational constants (GHz): 0.405, 0.217, 0.186

**C[C@H](c1cnnc(C(F)(F)F)n1)c1nccnn1, C9H7F3N6**

Harmonic vibrations (cm^-1): 8, 18, 22, 57, 117, 121, 139, 199, 216, 244, 252, 298, 309, 358, 369, 412, 423, 444, 520, 563, 593, 623, 624, 651, 697, 735, 765, 826, 828, 841, 888, 916, 949, 990, 1000, 1009, 1037, 1069, 1081, 1100, 1105, 1110, 1164, 1188, 1202, 1222, 1263, 1271, 1288, 1325, 1369, 1409, 1417, 1426, 1446, 1462, 1498, 1506, 1576, 1584, 1598, 1602, 3057, 3068, 3140, 3150, 3183, 3185, 3210
Zero-point energy: 445 kJ/mol
Entropy at 298.15 K (vibrations below 60 cm^-1 counted as 60): 517.1 J/(mol K)
Rotational constants (GHz): 0.994, 0.216, 0.208

**C[C@H](c1cnnc(CO)n1)[C@H]1CNC[C@H]2NCC[C@@H]12, C13H21N5O**

Harmonic vibrations (cm^-1): 24, 35, 41, 68, 97, 121, 143, 162, 176, 187, 207, 222, 243, 271, 308, 320, 359, 386, 395, 419, 442, 452, 493, 534, 581, 621, 638, 646, 652, 675, 762, 782, 810, 826, 841, 870, 894, 924, 930, 943, 953, 968, 984, 1003, 1024, 1028, 1038, 1052, 1070, 1078, 1096, 1115, 1130, 1136, 1143, 1167, 1169, 1184, 1195, 1209, 1220, 1247, 1257, 1262, 1272, 1289, 1299, 1314, 1321, 1333, 1346, 1360, 1365, 1368, 1378, 1391, 1402, 1404, 1409, 1413, 1437, 1449, 1484, 1490, 1492, 1497, 1505, 1508, 1509, 1511, 1542, 1578, 1596, 3007, 3008, 3017, 3023, 3024, 3032, 3036, 3043, 3056, 3057, 3061, 3077, 3079, 3081, 3108, 3118, 3136, 3191, 3506, 3534, 3735
Zero-point energy: 912 kJ/mol
Entropy at 298.15 K (vibrations below 60 cm^-1 counted as 60): 558.4 J/(mol K)
Rotational constants (GHz): 0.870, 0.184, 0.175

**C[C@H](c1cnnc(CO)n1)[C@H]1CNC[C@@H]2NCC[C@H]12, C13H21N5O**

Harmonic vibrations (cm^-1): 23, 29, 48, 54, 69, 98, 150, 170, 179, 199, 205, 250, 270, 278, 322, 338, 368, 384, 390, 414, 445, 465, 487, 546, 614, 626, 634, 652, 696, 712, 752, 796, 810, 835, 847, 868, 902, 920, 933, 935, 950, 954, 988, 1002, 1008, 1038, 1039, 1048, 1069, 1084, 1093, 1108, 1127, 1133, 1138, 1156, 1161, 1191, 1209, 1210, 1230, 1248, 1258, 1261, 1288, 1291, 1303, 1314, 1320, 1329, 1337, 1347, 1353, 1375, 1377, 1384, 1391, 1406, 1415, 1432, 1436, 1479, 1490, 1492, 1497, 1500, 1507, 1508, 1509, 1514, 1531, 1582, 1600, 2924, 2957, 3007, 3018, 3025, 3031, 3039, 3044, 3051, 3056, 3059, 3077, 3082, 3093, 3111, 3134, 3142, 3193, 3517, 3548, 3736
Zero-point energy: 913 kJ/mol
Entropy at 298.15 K (vibrations below 60 cm^-1 counted as 60): 559.1 J/(mol K)
Rotational constants (GHz): 0.851, 0.190, 0.176

**C[C@H](c1cnnc(CO)n1)[C@H]1CNC[C@@H]2NCC[C@@H]12, C13H21N5O**

Harmonic vibrations (cm^-1): 26, 33, 48, 74, 98, 129, 133, 167, 182, 195, 217, 246, 262, 281, 297, 335, 375, 399, 418, 432, 444, 465, 476, 539, 555, 605, 619, 652, 662, 693, 766, 784, 811, 813, 837, 884, 906, 919, 926, 943, 945, 969, 1004, 1011, 1021, 1030, 1038, 1044, 1083, 1088, 1107, 1115, 1120, 1134, 1142, 1154, 1171, 1184, 1199, 1205, 1230, 1251, 1259, 1261, 1267, 1294, 1300, 1307, 1316, 1318, 1332, 1356, 1373, 1378, 1384, 1394, 1397, 1411, 1415, 1426, 1436, 1450, 1482, 1491, 1501, 1504, 1508, 1510, 1512, 1518, 1533, 1581, 1598, 2949, 2958, 2970, 2998, 3021, 3032, 3039, 3046, 3048, 3058, 3063, 3079, 3082, 3095, 3109, 3124, 3143, 3207, 3547, 3563, 3729
Zero-point energy: 913 kJ/mol
Entropy at 298.15 K (vibrations below 60 cm^-1 counted as 60): 553.3 J/(mol K)
Rotational constants (GHz): 0.925, 0.198, 0.184

**C[C@H](c1cnnc(O)n1)[C@H]1CCCCO1, C10H15N3O2**

Harmonic vibrations (cm^-1): 21, 56, 61, 132, 181, 194, 208, 222, 233, 248, 303, 346, 413, 440, 459, 469, 505, 528, 554, 581, 600, 630, 734, 747, 817, 826, 858, 869, 916, 924, 941, 952, 980, 1017, 1031, 1053, 1068, 1074, 1093, 1135, 1139, 1151, 1166, 1182, 1218, 1238, 1264, 1293, 1296, 1298, 1315, 1340, 1364, 1379, 1389, 1397, 1415, 1416, 1422, 1434, 1477, 1487, 1498, 1499, 1501, 1511, 1516, 1583, 1609, 2957, 2981, 3024, 3040, 3043, 3048, 3052, 3086, 3092, 3099, 3111, 3126, 3146, 3224, 3786
Zero-point energy: 664 kJ/mol
Entropy at 298.15 K (vibrations below 60 cm^-1 counted as 60): 478.2 J/(mol K)
Rotational constants (GHz): 1.020, 0.390, 0.370